Reaction enthalpies from bond strengths, computed (isolated molecules, 298.15 K, bond dissociation enthalpies in kcal/mol, machine-learned potential, ±0.6 kcal/mol)

CCc1cccc(C(=O)CO)c1 + O (water) -> O=C(CO)c1cccc(O)c1 + CC (ethane); broken C-C in CCc1cccc(C(=O)CO)c1 102.8, O-H in O (water) 118.6; formed C-O in O=C(CO)c1cccc(O)c1 112.1, C-H in CC (ethane) 101.0; ΔH 221.4 - 213.1 = 8.3 kcal/mol